## Calculated bond dissociation enthalpy by substituent (gas phase, 298.15 K, ±0.5 kcal/mol)

substituent	molecule	product	bond dissociation enthalpy (kcal/mol)
dimethylamino	CN(C)CC(O)CP(=O)(O)O	CN(C)C[C](O)CP(=O)(O)O + [H]	90.7
methoxy	COCC(O)CP(=O)(O)O	COC[C](O)CP(=O)(O)O + [H]	91.0
methylthio	CSCC(O)CP(=O)(O)O	CSC[C](O)CP(=O)(O)O + [H]	93.3
tert-butyl	CC(C)(C)CC(O)CP(=O)(O)O	CC(C)(C)C[C](O)CP(=O)(O)O + [H]	93.6
nitro	O=[N+]([O-])CC(O)CP(=O)(O)O	O=[N+]([O-])C[C](O)CP(=O)(O)O + [H]	94.0